**Conformers of S[C@H]1CCC[C@H](/C=N/[C@H]2CCO[C@H]3CCC[C@@H]3O2)N1 (computed, gas phase, atoms numbered as in the SMILES, hydrogens last, ±0.004 eV)**

conformer	shape	ΔE (eV)
1	H20-S1-C2-C3 -174°; C5-C6-C7-N8 -104°; C7-N8-C9-C10 -131°; S1 on C2 axial; C7 on C6 equatorial	0.000
2	H20-S1-C2-C3 -177°; C5-C6-C7-N8 98°; C7-N8-C9-C10 -122°; S1 on C2 axial; C7 on C6 equatorial	0.176
3	H20-S1-C2-C3 -65°; C5-C6-C7-N8 -138°; C7-N8-C9-C10 -127°; S1 on C2 equatorial; C7 on C6 axial	0.198
4	H20-S1-C2-C3 66°; C5-C6-C7-N8 -138°; C7-N8-C9-C10 -125°; S1 on C2 axial; C7 on C6 equatorial	0.204
5	H20-S1-C2-C3 176°; C5-C6-C7-N8 121°; C7-N8-C9-C10 -131°	0.209